Bonds broken and formed (calculated, isolated molecules, 298.15 K, bond dissociation enthalpies in kcal/mol, machine-learned potential, ±0.5 kcal/mol):

OC1CCC=C1C1CCC1 + [H][H] → C1=C(C2CCC2)CCC1 + O
Broken: C-O in OC1CCC=C1C1CCC1 82.0, H-H in [H][H] 104.1
Formed: C-H in C1=C(C2CCC2)CCC1 85.8, O-H in O 118.6
ΔH = 186.1 - 204.4 = -18.3 kcal/mol